**Geometry (computed, isolated molecules, Å, at the energy minimum)**

16
C6H7FN2
C 0.65 -0.76 -0.02
H -1.05 0.93 2.93
N -0.94 0.80 0.88
H 0.73 -0.78 3.37
C -0.34 0.21 -0.16
F 1.98 -2.02 1.44
C -0.55 0.43 2.11
C 1.03 -1.10 1.26
H 0.90 0.88 -2.56
H -0.35 0.40 -3.48
H -1.06 1.71 -1.45
N 0.09 0.27 -2.58
H -1.79 0.13 -1.70
H 1.10 -1.22 -0.89
C 0.44 -0.51 2.36
C -0.84 0.64 -1.51
SMILES: NCc1cc(F)ccn1

18
C6H9N3
C -1.14 0.48 -1.48
N -0.80 1.18 -0.40
C 0.31 -1.35 -0.95
H 1.70 -2.82 -0.75
N -0.65 1.96 2.39
H 1.07 2.30 1.28
C 0.68 -0.62 0.18
H 1.40 -1.02 0.88
H -1.27 2.43 1.74
H -1.87 0.94 -2.14
C 0.49 1.45 1.62
H 0.77 -2.93 -2.14
C 0.11 0.62 0.41
H -0.96 -1.28 -2.70
H -1.17 1.18 2.77
H 1.12 0.86 2.28
N 0.82 -2.61 -1.19
C -0.63 -0.77 -1.81
SMILES: NCc1cc(N)ccn1

17
C6H8N2S
C 0.16 -0.44 0.32
C 0.66 1.51 -1.51
H -0.77 -1.24 2.07
C -0.38 0.82 0.53
H -0.98 1.01 1.40
C -0.07 -1.57 1.31
H -1.45 -2.65 0.28
H 1.76 -0.05 -2.48
H 0.88 2.25 -2.27
C -0.13 1.82 -0.41
H 0.88 -1.78 1.81
N -0.55 -2.81 0.72
N 0.91 -0.75 -0.74
S -0.76 3.46 -0.26
H -1.39 3.26 0.90
H 0.08 -3.06 -0.04
C 1.14 0.22 -1.63
SMILES: NCc1cc(S)ccn1

18
C6H7N3O2
C 0.07 -1.47 1.66
C -0.27 0.49 0.29
O -0.94 1.81 2.57
H 1.00 2.16 -1.91
C -0.29 -0.14 1.52
O -0.76 0.01 3.77
C 0.17 0.32 -2.20
C 0.13 -0.26 -0.81
N -0.70 0.62 2.71
H 0.06 -1.95 2.62
H -0.09 2.12 -3.11
N 0.49 -1.55 -0.71
H 0.75 -3.16 0.53
H 1.05 -0.10 -2.70
H -0.70 -0.06 -2.73
H -0.56 1.53 0.18
C 0.46 -2.13 0.49
N 0.11 1.77 -2.18
SMILES: NCc1cc([N+](=O)[O-])ccn1